# Bond lengths and angles (computed, gas phase, atoms numbered as in the SMILES, hydrogens last)

## CC(=O)/C(=C/c1ccccc1Cc1ccoc1)[C@@]1(CO)CNCS1

bond: length (Å)
C1-C2: 1.507
C2=O3: 1.220
C2-C4: 1.497
C4=C5: 1.345
C5-C6: 1.483
C6:C7: 1.395
C7:C8: 1.389
C8:C9: 1.389
C9:C10: 1.390
C10:C11: 1.395
C11-C12: 1.513
C12-C13: 1.498
C13:C14: 1.436
C14:C15: 1.355
C15:O16: 1.359
O16:C17: 1.363
C4-C18: 1.521
C18-C19: 1.536
C19-O20: 1.407
C18-C21: 1.553
C21-N22: 1.451
N22-C23: 1.440
C23-S24: 1.849
C11:C6: 1.406
C17:C13: 1.356
S24-C18: 1.848

angle: value (degrees)
C1-C2-O3: 119.9
C1-C2-C4: 120.1
O3-C2-C4: 119.9
C2-C4-C5: 115.5
C2-C4-C18: 117.9
C5-C4-C18: 125.9
C4-C5-C6: 128.5
C5-C6-C7: 120.5
C5-C6-C11: 119.6
C7-C6-C11: 119.8
C6-C7-C8: 121.0
C7-C8-C9: 119.5
C8-C9-C10: 119.7
C9-C10-C11: 121.5

## CC(=O)/C(=C/c1ccoc1)n1cnnc1

bond: length (Å)
C1-C2: 1.504
C2=O3: 1.213
C2-C4: 1.495
C4=C5: 1.345
C5-C6: 1.441
C6:C7: 1.445
C7:C8: 1.350
C8:O9: 1.365
O9:C10: 1.345
C4-N11: 1.422
N11:C12: 1.365
C12:N13: 1.305
N13:N14: 1.383
N14:C15: 1.306
C10:C6: 1.367
C15:N11: 1.365

angle: value (degrees)
C1-C2-O3: 122.4
C1-C2-C4: 117.4
O3-C2-C4: 120.3
C2-C4-C5: 120.7
C2-C4-N11: 118.1
C5-C4-N11: 121.3
C4-C5-C6: 128.1
C5-C6-C7: 132.1
C5-C6-C10: 122.6
C7-C6-C10: 105.3
C6-C7-C8: 105.8
C7-C8-O9: 111.1
C8-O9-C10: 106.6
O9-C10-C6: 111.3

## CC(=O)/C(=C/c1cnccn1)[C@@H](N)Cl

bond: length (Å)
C1-C2: 1.510
C2=O3: 1.216
C2-C4: 1.498
C4=C5: 1.348
C5-C6: 1.465
C6:C7: 1.401
C7:N8: 1.330
N8:C9: 1.332
C9:C10: 1.392
C10:N11: 1.328
C4-C12: 1.502
C12-N13: 1.406
C12-Cl14: 1.871
N11:C6: 1.341

angle: value (degrees)
C1-C2-O3: 119.8
C1-C2-C4: 119.8
O3-C2-C4: 120.4
C2-C4-C5: 118.7
C2-C4-C12: 117.4
C5-C4-C12: 123.9
C4-C5-C6: 131.2
C5-C6-C7: 117.5
C5-C6-N11: 122.2
C7-C6-N11: 120.3
C6-C7-N8: 123.2
C7-N8-C9: 115.8
N8-C9-C10: 121.8
C9-C10-N11: 122.4